## Electron affinities of radicals (calculated, gas phase, 298.15 K, ±0.5 kcal/mol)

radical	anion	electron affinity (kcal/mol)
[C]#Cc1ccncc1C(=O)OC	[C-]#Cc1ccncc1C(=O)OC	86.1
[C]#Cc1ccncc1C(C)(C)C	[C-]#Cc1ccncc1C(C)(C)C	84.2
[C]#Cc1ccncc1C(C)C	[C-]#Cc1ccncc1C(C)C	83.5
[C]#Cc1ccncc1C(N)=O	[C-]#Cc1ccncc1C(N)=O	97.2
C#Cc1ccncc1C([NH])=O	C#Cc1ccncc1C([NH-])=O	75.0